Conformers, calculated (isolated molecules, atoms numbered as in the SMILES, hydrogens last, ±0.4 kJ/mol)

CS[C@H]1C[C@@H]([C@@H](N)c2cc(S)c(P(C)C)c(S(C)(=O)=O)c2)CO1

conformer	shape	energy above the lowest (kJ/mol)
1	C1-S2-C3-C4 -173°; C4-C5-C6-N7 176°; C5-C6-N7-H32 66°; C5-C6-C8-C9 115°; C9-C10-S11-H35 12°	0.00
2	C1-S2-C3-C4 -176°; C4-C5-C6-N7 -66°; C5-C6-N7-H32 -56°; C5-C6-C8-C9 -89°; C9-C10-S11-H35 17°	0.01
3	C1-S2-C3-C4 -178°; C4-C5-C6-N7 -177°; C5-C6-N7-H32 178°; C5-C6-C8-C9 -71°; C9-C10-S11-H35 -16°	6.21
4	C1-S2-C3-C4 -176°; C4-C5-C6-N7 171°; C5-C6-N7-H32 61°; C5-C6-C8-C9 177°; C9-C10-S11-H35 15°	6.74
5	C1-S2-C3-C4 -178°; C4-C5-C6-N7 -179°; C5-C6-N7-H32 58°; C5-C6-C8-C9 -57°; C9-C10-S11-H35 -95°	26.22

CS[C@H]1C[C@H](C)[C@H](NN)[C@](Cl)(C(F)(F)F)O1

conformer	shape	energy above the lowest (kJ/mol)
1	C1-S2-C3-C4 -177°; C5-C7-N8-N9 143°; C7-N8-N9-H29 -147°; C7-C10-C12-F13 53°; S2 on C3 axial; C6 on C5 equatorial; N8 on C7 axial; Cl11 on C10 axial; C12 on C10 equatorial	0.00
2	C1-S2-C3-C4 -178°; C5-C7-N8-N9 143°; C7-N8-N9-H29 37°; C7-C10-C12-F13 52°; S2 on C3 axial; C6 on C5 equatorial; N8 on C7 axial; Cl11 on C10 axial; C12 on C10 equatorial	2.87
3	C1-S2-C3-C4 -176°; C5-C7-N8-N9 147°; C7-N8-N9-H29 143°; C7-C10-C12-F13 175°; S2 on C3 axial; C6 on C5 equatorial; N8 on C7 axial; Cl11 on C10 axial; C12 on C10 equatorial	11.39
4	C1-S2-C3-C4 -177°; C5-C7-N8-N9 -52°; C7-N8-N9-H29 -138°; C7-C10-C12-F13 169°; S2 on C3 axial; C6 on C5 equatorial; N8 on C7 axial; Cl11 on C10 axial; C12 on C10 equatorial	15.39

CS[C@H]1[C@H](C(=O)O)[C@@H](SC)C[C@@H]1C

conformer	shape	energy above the lowest (kJ/mol)
1	C1-S2-C3-C4 -69°; C3-C4-C5-O6 -27°; C4-C5-O7-H19 177°; C4-C8-S9-C10 -70°	0.00
2	C1-S2-C3-C4 68°; C3-C4-C5-O6 -24°; C4-C5-O7-H19 177°; C4-C8-S9-C10 -67°	1.34
3	C1-S2-C3-C4 74°; C3-C4-C5-O6 -50°; C4-C5-O7-H19 177°; C4-C8-S9-C10 54°	2.54
4	C1-S2-C3-C4 76°; C3-C4-C5-O6 -57°; C4-C5-O7-H19 178°; C4-C8-S9-C10 -171°	4.03
5	C1-S2-C3-C4 68°; C3-C4-C5-O6 -98°; C4-C5-O7-H19 -178°; C4-C8-S9-C10 69°	4.46

CS[C@H]1[C@@H](C(=O)O)[C@H](SC)C[C@H]1C

conformer	shape	energy above the lowest (kJ/mol)
1	C1-S2-C3-C4 78°; C3-C4-C5-O6 87°; C4-C5-O7-H19 177°; C4-C8-S9-C10 66°	0.00
2	C1-S2-C3-C4 152°; C3-C4-C5-O6 116°; C4-C5-O7-H19 178°; C4-C8-S9-C10 62°	1.43
3	C1-S2-C3-C4 79°; C3-C4-C5-O6 88°; C4-C5-O7-H19 177°; C4-C8-S9-C10 174°	3.39
4	C1-S2-C3-C4 -60°; C3-C4-C5-O6 105°; C4-C5-O7-H19 176°; C4-C8-S9-C10 62°	3.73
5	C1-S2-C3-C4 75°; C3-C4-C5-O6 -97°; C4-C5-O7-H19 -176°; C4-C8-S9-C10 66°	4.20

CS[C@H]1[C@@H](C(=O)O)[C@H](SC)C[C@@H]1C

conformer	shape	energy above the lowest (kJ/mol)
1	C1-S2-C3-C4 69°; C3-C4-C5-O6 77°; C4-C5-O7-H19 177°; C4-C8-S9-C10 71°	0.00
2	C1-S2-C3-C4 70°; C3-C4-C5-O6 79°; C4-C5-O7-H19 176°; C4-C8-S9-C10 179°	3.28
3	C1-S2-C3-C4 69°; C3-C4-C5-O6 78°; C4-C5-O7-H19 177°; C4-C8-S9-C10 -59°	4.45
4	C1-S2-C3-C4 65°; C3-C4-C5-O6 77°; C4-C5-O7-H19 177°; C4-C8-S9-C10 176°	4.64

CS[C@H]1C[C@H](C)C[C@]2(C(C)(C)C)[C@@H]1[C@H]2C(F)F

conformer	shape	energy above the lowest (kJ/mol)
1	C1-S2-C3-C4 -176°; C7-C8-C9-C10 -45°; C13-C14-C15-F16 153°	0.00
2	C1-S2-C3-C4 66°; C7-C8-C9-C10 -169°; C13-C14-C15-F16 151°	6.56
3	C1-S2-C3-C4 -178°; C7-C8-C9-C10 75°; C13-C14-C15-F16 -115°	10.43
4	C1-S2-C3-C4 -179°; C7-C8-C9-C10 -168°; C13-C14-C15-F16 141°	16.67
5	C1-S2-C3-C4 -67°; C7-C8-C9-C10 75°; C13-C14-C15-F16 -115°	19.61